## Electron affinities of radicals, computed (gas phase, 298.15 K, ±0.02 eV)

{"radical": "C#CCC1CCC([NH])C1", "anion": "C#CCC1CCC([NH-])C1", "electron_affinity_ev": 0.942}
{"radical": "[CH2]C(=O)c1ccc(SC)[nH]1", "anion": "[CH2-]C(=O)c1ccc(SC)[nH]1", "electron_affinity_ev": 2.246}
{"radical": "CSC1=CC=C(C(C)=O)[N]1", "anion": "CSc1ccc(C(C)=O)[n-]1", "electron_affinity_ev": 2.627}
{"radical": "[C]#CCC1CCC(N)C1", "anion": "[C-]#CCC1CCC(N)C1", "electron_affinity_ev": 3.069}